Reaction enthalpies from bond strengths (calculated, gas phase, 298.15 K, bond dissociation enthalpies in kJ/mol, ±3 kJ/mol)

O=P(O)(O)OC(CO)OC(F)(F)F + CCl → COP(=O)(O)O + OCC(Cl)OC(F)(F)F: ΔH 25.7 kJ/mol
  broken: O-C in O=P(O)(O)OC(CO)OC(F)(F)F 410.9, C-Cl in CCl 349.7
  formed: O-C in COP(=O)(O)O 381.5, C-Cl in OCC(Cl)OC(F)(F)F 353.4